**Computed isomers of C10H15NO (gas phase, 298.15 K, ±0.9 kJ/mol)**

isomer	ΔH relative to the lowest isomer listed (kJ/mol)
C=C[C@H](CC#N)C[C@@H](C=C)OC	0
C=C[C@H](CC#N)C[C@H](C=C)OC	2